Relaxed molecules, calculated positions (Å). Atoms in the order of the SMILES, hydrogens last

Positions:
C1 2.198 -0.003 0.430
C2 0.881 0.435 -0.210
C3 0.985 1.919 -0.556
C4 0.657 -0.370 -1.488
C5 -0.275 0.230 0.800
C6 -0.384 -1.185 1.315
C7 -1.481 -1.805 0.879
C8 -2.320 -0.914 0.005
C9 -1.694 0.476 0.232
H10 2.364 0.517 1.376
H11 2.211 -1.075 0.622
H12 3.035 0.227 -0.231
H13 0.070 2.293 -1.016
H14 1.181 2.513 0.339
H15 1.802 2.089 -1.259
H16 0.551 -1.433 -1.270
H17 1.505 -0.245 -2.163
H18 -0.238 -0.041 -2.019
H19 -0.077 0.919 1.628
H20 0.367 -1.640 1.945
H21 -1.737 -2.832 1.098
H22 -3.375 -0.937 0.277
H23 -2.256 -1.231 -1.039
H24 -2.283 1.012 0.976
H25 -1.688 1.082 -0.672

SMILES: CC(C)(C)[C@@H]1C=CCC1


Positions:
C1 -4.556 1.880 -0.232
C2 -3.406 1.982 -0.586
C3 -2.027 2.041 -0.962
C4 -1.545 3.002 -1.757
C5 -1.187 0.938 -0.383
O6 0.148 1.087 -0.814
C7 1.024 0.162 -0.366
C8 0.764 -0.881 0.437
C9 1.799 -1.780 0.827
C10 2.659 -2.556 1.173
C11 3.701 -3.489 1.590
H12 -5.573 1.811 0.066
H13 -0.500 3.019 -2.020
H14 -2.198 3.769 -2.143
H15 -1.236 0.973 0.710
H16 -1.581 -0.031 -0.705
H17 2.019 0.353 -0.741
H18 -0.230 -1.072 0.812
H19 4.159 -3.168 2.524
H20 4.481 -3.556 0.835
H21 3.287 -4.485 1.739

SMILES: C#CC(=C)CO/C=C/C#CC


Positions:
C1 -1.361 -0.768 1.564
S2 -1.799 -0.190 -0.079
O3 -1.679 1.292 -0.064
C4 -0.265 -0.759 -0.864
C5 0.235 0.005 -2.039
C6 0.847 0.229 -0.919
C7 1.780 0.999 -0.081
F8 2.223 0.219 0.976
H9 -2.155 -0.457 2.238
H10 -0.412 -0.319 1.853
H11 -1.289 -1.855 1.553
H12 -0.094 -1.826 -0.745
H13 0.068 0.241 -3.072
H14 2.649 1.327 -0.649
H15 1.256 1.861 0.330

SMILES: C[S@@](=O)[C@H]1C=C1CF


Positions:
C1 -1.173 1.376 -1.255
P2 -0.900 3.124 -0.763
C3 0.932 3.153 -0.796
C4 -1.205 3.065 1.082
C5 -0.633 1.858 1.753
O6 0.545 1.693 1.976
S7 -1.861 0.630 2.149
C8 -0.755 -0.749 2.557
C9 -0.185 -1.383 1.322
C10 1.143 -1.166 0.963
C11 1.656 -1.712 -0.209
C12 0.838 -2.479 -1.026
C13 1.357 -3.029 -2.320
F14 0.975 -2.276 -3.364
F15 0.901 -4.265 -2.554
F16 2.692 -3.083 -2.349
C17 -0.490 -2.711 -0.675
C18 -0.994 -2.163 0.493
H19 -0.523 0.674 -0.730
H20 -0.970 1.305 -2.323
H21 -2.212 1.093 -1.089
H22 1.372 2.355 -0.200
H23 1.293 4.113 -0.429
H24 1.247 3.048 -1.834
H25 -0.734 3.958 1.495
H26 -2.282 3.127 1.243
H27 0.027 -0.361 3.203
H28 -1.369 -1.451 3.120
H29 1.769 -0.553 1.594
H30 2.686 -1.540 -0.483
H31 -1.119 -3.317 -1.311
H32 -2.030 -2.331 0.761

SMILES: CP(C)CC(=O)SCc1ccc(C(F)(F)F)cc1


Positions:
O1 2.543 0.619 -1.374
C2 1.458 1.144 -1.298
C3 0.275 0.527 -0.573
C4 0.405 -0.961 -0.466
C5 -0.592 -1.841 -0.319
C6 -2.016 -1.464 -0.254
O7 -2.461 -0.346 -0.155
O8 -2.810 -2.552 -0.315
C9 0.195 1.138 0.817
C10 1.392 1.357 1.624
O11 0.742 2.450 0.957
H12 1.275 2.133 -1.741
H13 -0.639 0.803 -1.099
H14 1.420 -1.336 -0.508
H15 -0.379 -2.898 -0.266
H16 -3.718 -2.227 -0.265
H17 -0.754 0.985 1.314
H18 2.362 1.094 1.222
H19 1.304 1.373 2.702

SMILES: O=C[C@@H](/C=C\C(=O)O)[C@H]1CO1


Positions:
C1 3.078 0.527 2.995
C2 2.467 0.398 1.964
C3 1.692 0.267 0.734
C4 0.335 0.941 0.882
O5 -0.387 0.893 -0.358
C6 -1.029 -0.259 -0.615
O7 -1.022 -1.214 0.117
C8 -1.754 -0.184 -1.944
N9 -2.495 -1.369 -2.307
H10 3.628 0.630 3.896
H11 2.232 0.724 -0.095
H12 1.544 -0.787 0.501
H13 0.451 1.997 1.104
H14 -0.248 0.459 1.662
H15 -2.421 0.678 -1.910
H16 -1.011 0.041 -2.710
H17 -1.877 -2.170 -2.318
H18 -3.186 -1.571 -1.597

SMILES: C#CCCOC(=O)CN